## Proton affinities of N#Cc1ccc([N+](=O)[O-])cc1S, calculated (isolated molecules, 298.15 K, machine-learned potential, ±0.02 eV)

{"ion_formed": "[NH+]#Cc1ccc([N+](=O)[O-])cc1S", "atom": "N", "proton_affinity_ev": 8.030}
{"ion_formed": "N#Cc1ccc([N+](=O)[O-])cc1[SH2+]", "atom": "S", "proton_affinity_ev": 7.464}